**Reaction enthalpies from bond strengths, calculated (gas phase, 298.15 K, bond dissociation enthalpies in kcal/mol, from a machine-learned potential, ±0.5 kcal/mol)**

O=C(O)C(CO)c1ccco1 + O → OO + CC(C(=O)O)c1ccco1: ΔH 61.5 kcal/mol
  broken: O-C in O=C(O)C(CO)c1ccco1 96.0, O-H in O 118.6
  formed: O-O in OO 50.1, C-H in CC(C(=O)O)c1ccco1 103.0